Bond strengths (calculated, gas phase, 298.15 K, machine-learned potential, ±0.5 kcal/mol)

NCC1CCN(Cc2ccccc2)C1:

bond: radicals formed | bond dissociation enthalpy (kcal/mol)
C-H: NCC1CCN(Cc2cc[c]cc2)C1 + [H] | 112.7
C-H: NCC1CCN(Cc2[c]cccc2)C1 + [H] | 112.6
C-H: NCC1CCN(Cc2c[c]ccc2)C1 + [H] | 112.4
N-H: [NH]CC1CCN(Cc2ccccc2)C1 + [H] | 99.6
C-H: NCC1[CH]CN(Cc2ccccc2)C1 + [H] | 98.1
C-H: NC[C]1CCN(Cc2ccccc2)C1 + [H] | 96.9
C-C: [CH2]N1CCC(CN)C1 + [c]1ccccc1 | 95.8
C-H: N[CH]C1CCN(Cc2ccccc2)C1 + [H] | 92.6
C-H: NCC1C[CH]N(Cc2ccccc2)C1 + [H] | 91.7
C-H: NCC1[CH]N(Cc2ccccc2)CC1 + [H] | 91.6
C-N: [NH2] + [CH2]C1CCN(Cc2ccccc2)C1 | 86.4
C-H: NCC1CCN([CH]c2ccccc2)C1 + [H] | 84.0
C-C: [CH2]N + [CH]1CCN(Cc2ccccc2)C1 | 80.6
C-N: NCC1CC[N]C1 + [CH2]c1ccccc1 | 67.4

NCC1CCN(O)C1:

N-H: [NH]CC1CCN(O)C1 + [H] | 99.1
C-H: NCC1[CH]CN(O)C1 + [H] | 98.2
C-H: NC[C]1CCN(O)C1 + [H] | 96.7
C-H: NCC1C[CH]N(O)C1 + [H] | 93.4
C-H: NCC1[CH]N(O)CC1 + [H] | 93.1
C-H: N[CH]C1CCN(O)C1 + [H] | 92.1
C-N: [NH2] + [CH2]C1CCN(O)C1 | 85.6
C-C: [CH2]N + ON1C[CH]CC1 | 80.3
O-H: NCC1CCN([O])C1 + [H] | 72.7
N-O: NCC1CC[N]C1 + [OH] | 60.0

NCC1CCN(S)C1:

N-H: [NH]CC1CCN(S)C1 + [H] | 99.3
C-H: NCC1[CH]CN(S)C1 + [H] | 98.1
C-H: NC[C]1CCN(S)C1 + [H] | 96.2
C-H: NCC1[CH]N(S)CC1 + [H] | 91.8
C-H: N[CH]C1CCN(S)C1 + [H] | 91.8
C-H: NCC1C[CH]N(S)C1 + [H] | 91.6
C-N: [NH2] + [CH2]C1CCN(S)C1 | 85.8
C-C: [CH2]N + SN1C[CH]CC1 | 80.0
S-H: NCC1CCN([S])C1 + [H] | 68.4
N-S: NCC1CC[N]C1 + [SH] | 59.9

NCC1CCN([N+](=O)[O-])C1:

N-H: [NH]CC1CCN([N+](=O)[O-])C1 + [H] | 99.8
C-H: NCC1[CH]CN([N+](=O)[O-])C1 + [H] | 98.7
C-H: NC[C]1CCN([N+](=O)[O-])C1 + [H] | 96.7
C-H: N[CH]C1CCN([N+](=O)[O-])C1 + [H] | 91.8
C-H: NCC1C[CH]N([N+](=O)[O-])C1 + [H] | 91.8
C-H: NCC1[CH]N([N+](=O)[O-])CC1 + [H] | 91.6
C-N: [NH2] + [CH2]C1CCN([N+](=O)[O-])C1 | 85.8
C-C: [CH2]N + O=[N+]([O-])N1C[CH]CC1 | 81.0
N-N: NCC1CC[N]C1 + O=[N+][O-] | 47.3